## Computed vibrations (gas phase, harmonic)

### CC[C@H]1O[C@@H]1[SiH3], C4H10OSi

Frequencies (harmonic, cm-1): 83, 120, 147, 164, 233, 283, 366, 472, 602, 652, 751, 792, 843, 906, 929, 944, 960, 968, 1043, 1057, 1092, 1167, 1187, 1252, 1297, 1321, 1357, 1417, 1472, 1482, 1508, 1516, 2249, 2263, 2269, 3040, 3042, 3083, 3100, 3106, 3119, 3128
Zero-point energy: 81.2 kcal/mol
Entropy at 298.15 K (vibrations below 60 cm^-1 counted as 60): 364.7 J/(mol K)
Rotational constants (GHz): 9.430, 1.252, 1.213

### CC[C@H]1O[C@H]1c1ccc(N)cc1, C10H13NO

Frequencies (harmonic, cm-1): 39, 50, 89, 151, 184, 223, 247, 275, 339, 355, 395, 417, 449, 487, 540, 594, 630, 649, 730, 763, 775, 830, 838, 846, 860, 906, 944, 955, 982, 1033, 1049, 1057, 1090, 1105, 1142, 1151, 1192, 1194, 1232, 1281, 1294, 1304, 1333, 1346, 1353, 1406, 1415, 1463, 1488, 1496, 1508, 1516, 1563, 1633, 1658, 1676, 3037, 3051, 3095, 3104, 3117, 3122, 3124, 3164, 3173, 3182, 3203, 3567, 3669
Zero-point energy: 133.1 kcal/mol
Entropy at 298.15 K (vibrations below 60 cm^-1 counted as 60): 439.9 J/(mol K)
Rotational constants (GHz): 1.831, 0.535, 0.505

### CC[C@H]1O[C@@H]1c1ccc(N)cc1, C10H13NO

Frequencies (harmonic, cm-1): 43, 62, 95, 108, 189, 219, 231, 273, 303, 369, 380, 416, 432, 491, 546, 574, 633, 648, 735, 758, 794, 826, 834, 848, 873, 916, 937, 954, 977, 1032, 1044, 1081, 1095, 1101, 1142, 1157, 1186, 1193, 1235, 1269, 1298, 1305, 1324, 1343, 1354, 1393, 1416, 1464, 1481, 1501, 1508, 1518, 1565, 1636, 1658, 1677, 3038, 3041, 3082, 3103, 3117, 3121, 3126, 3167, 3172, 3184, 3196, 3566, 3669
Zero-point energy: 133.0 kcal/mol
Entropy at 298.15 K (vibrations below 60 cm^-1 counted as 60): 443.4 J/(mol K)
Rotational constants (GHz): 3.247, 0.393, 0.371

### CN(C)[C@H]1O[C@H]1C(F)F, C5H9F2NO

Frequencies (harmonic, cm-1): 58, 80, 121, 175, 245, 249, 280, 331, 360, 412, 449, 546, 590, 637, 830, 908, 946, 1052, 1070, 1085, 1103, 1128, 1132, 1135, 1194, 1205, 1250, 1274, 1325, 1337, 1385, 1421, 1444, 1474, 1496, 1504, 1510, 1519, 1525, 2960, 2962, 3042, 3088, 3094, 3137, 3143, 3155, 3163
Zero-point energy: 90.8 kcal/mol
Entropy at 298.15 K (vibrations below 60 cm^-1 counted as 60): 399.2 J/(mol K)
Rotational constants (GHz): 2.780, 1.087, 0.893